Calculated tautomers (isolated molecules, 298.15 K, machine-learned potential, ±0.6 kcal/mol)

tautomer A: tautomer B | ΔH (A to B) (kcal/mol) | ΔG (A to B) (kcal/mol) | B at equilibrium (%)
- CC(=S)c1cccs1: C=C(S)c1cccs1 | 6.2 | 6.2 | <1
- O=C1C=CCC(c2ccncc2)C1: OC1=CC(c2ccncc2)C=CC1 | 10.4 | 10.3 | <1
- O=C1C=CCC(c2ccncc2)C1: OC1=CC(c2ccncc2)CC=C1 | 11.6 | 11.8 | <1
- O=C1C=CCC(c2ccncc2)C1: O=C1CC=CC(c2ccncc2)C1 | 3.0 | 2.7 | 1
- O=C1C=CCC(c2ccncc2)C1: OC1=CC=CC(c2ccncc2)C1 | 10.3 | 10.5 | <1